# Electron affinities of radicals, computed (gas phase, 298.15 K, ±0.02 eV)

radical: anion | electron affinity (eV)
C#C[C](N)C(=O)OCC1CC1: C#C[C-](N)C(=O)OCC1CC1 | 1.431
C#C[C](N)C(=O)OCC(C)C: C#C[C-](N)C(=O)OCC(C)C | 1.452
C#C[C](N)C(=O)OCCc1ccccc1: C#C[C-](N)C(=O)OCCc1ccccc1 | 1.478
C#CC([NH])C(=O)OCC(C)C: C#CC([NH-])C(=O)OCC(C)C | 1.544
C#CC([NH])C(=O)OCCc1ccccc1: C#CC([NH-])C(=O)OCCc1ccccc1 | 1.594
C#CC([NH])C(=O)OCC1CC1: C#CC([NH-])C(=O)OCC1CC1 | 1.619
C#CC([NH])C(=O)OCC(=O)O: C#CC([NH-])C(=O)OCC(=O)O | 1.736
C#C[C](N)C(=O)OCC(C)=O: C#C[C-](N)C(=O)OCC(C)=O | 1.787
C#C[C](N)C(=O)OCCO: C#C[C-](N)C(=O)OCCO | 1.790
C#CC([NH])C(=O)OCC(C)=O: C#CC([NH-])C(=O)OCC(C)=O | 1.948
C#CC(N)C(=O)O[CH]C(C)=O: C#CC(N)C(=O)O[CH-]C(C)=O | 2.059
C#CC(N)C(=O)O[CH]C(=O)O: C#CC(N)C(=O)O[CH-]C(=O)O | 2.087
C#C[C](N)C(=O)OCC(=O)O: C#C[C-](N)C(=O)OCC(=O)O | 2.232
C#CC([NH])C(=O)OCCO: C#CC([NH-])C(=O)OCCO | 2.295
C#CC(N)C(=O)OCC([CH2])=O: C#CC(N)C(=O)OCC([CH2-])=O | 2.400
C#CC(N)C(=O)OCC[O]: C#CC(N)C(=O)OCC[O-] | 2.633
[C]#CC(N)C(=O)OCC1CC1: [C-]#CC(N)C(=O)OCC1CC1 | 3.337
[C]#CC(N)C(=O)OCC(C)C: [C-]#CC(N)C(=O)OCC(C)C | 3.386
[C]#CC(N)C(=O)OCCc1ccccc1: [C-]#CC(N)C(=O)OCCc1ccccc1 | 3.541
[C]#CC(N)C(=O)OCC(C)=O: [C-]#CC(N)C(=O)OCC(C)=O | 3.639
[C]#CC(N)C(=O)OCCO: [C-]#CC(N)C(=O)OCCO | 3.776
[C]#CC(N)C(=O)OCC(=O)O: [C-]#CC(N)C(=O)OCC(=O)O | 3.967
C#CC(N)C(=O)OCC([O])=O: C#CC(N)C(=O)OCC(=O)[O-] | 4.159